Vibrations (calculated, isolated molecules, harmonic):

CCCCCCCC(=O)OC, C9H18O2:

Frequencies (harmonic, cm-1): 25, 40, 47, 86, 103, 128, 148, 159, 175, 222, 247, 248, 263, 348, 408, 429, 535, 591, 660, 735, 749, 798, 864, 882, 912, 920, 994, 1015, 1036, 1059, 1072, 1089, 1095, 1146, 1151, 1186, 1214, 1222, 1235, 1245, 1274, 1292, 1325, 1330, 1336, 1345, 1378, 1406, 1412, 1416, 1420, 1468, 1480, 1486, 1491, 1493, 1496, 1502, 1508, 1509, 1511, 1519, 1794, 3008, 3010, 3016, 3027, 3034, 3037, 3039, 3050, 3051, 3065, 3066, 3075, 3089, 3100, 3107, 3113, 3146, 3179
Zero-point energy: 687.2 kJ/mol
Entropy at 298.15 K (vibrations below 60 cm^-1 counted as 60): 492.7 J/(mol K)
Rotational constants (GHz): 2.722, 0.308, 0.292

CCOc1nonc1NC(=O)Nc1nsc(F)c1C(=O)OC, C10H10FN5O5S:

Frequencies (harmonic, cm-1): 18, 21, 46, 55, 69, 76, 87, 96, 110, 126, 128, 157, 174, 174, 200, 248, 280, 286, 300, 312, 314, 357, 357, 382, 389, 425, 499, 552, 557, 569, 588, 597, 643, 698, 718, 725, 750, 763, 770, 798, 809, 822, 849, 895, 924, 935, 948, 963, 1000, 1031, 1060, 1082, 1149, 1152, 1186, 1187, 1214, 1247, 1271, 1308, 1314, 1332, 1402, 1423, 1433, 1465, 1486, 1494, 1498, 1507, 1509, 1510, 1526, 1554, 1565, 1618, 1626, 1654, 1760, 1794, 3054, 3055, 3072, 3100, 3136, 3144, 3158, 3192, 3492, 3528
Zero-point energy: 585.3 kJ/mol
Entropy at 298.15 K (vibrations below 60 cm^-1 counted as 60): 636.2 J/(mol K)
Rotational constants (GHz): 0.483, 0.119, 0.102

CCc1oc(CO)cc1Oc1[nH]c([C@H](O)C(=O)OC)cc1P(C)C, C16H22NO6P:

Frequencies (harmonic, cm-1): 9, 16, 27, 35, 39, 47, 52, 63, 72, 96, 109, 122, 139, 142, 145, 165, 189, 204, 206, 212, 220, 244, 251, 263, 280, 288, 307, 313, 344, 352, 358, 373, 430, 441, 462, 493, 516, 548, 572, 607, 633, 646, 660, 673, 685, 688, 722, 733, 753, 768, 785, 810, 815, 827, 834, 859, 887, 919, 928, 944, 965, 986, 996, 1012, 1032, 1046, 1069, 1094, 1103, 1136, 1146, 1149, 1166, 1186, 1204, 1214, 1221, 1252, 1257, 1287, 1295, 1312, 1321, 1325, 1327, 1334, 1363, 1372, 1413, 1416, 1420, 1445, 1462, 1464, 1467, 1478, 1480, 1482, 1488, 1491, 1498, 1501, 1506, 1507, 1515, 1537, 1607, 1631, 1700, 1790, 3022, 3028, 3030, 3044, 3047, 3049, 3071, 3100, 3110, 3113, 3123, 3124, 3128, 3128, 3129, 3157, 3189, 3255, 3261, 3662, 3721, 3835
Zero-point energy: 969.7 kJ/mol
Entropy at 298.15 K (vibrations below 60 cm^-1 counted as 60): 740.5 J/(mol K)
Rotational constants (GHz): 0.385, 0.108, 0.104

C=CCCC(=O)C[S@](C)=O, C7H12O2S:

Frequencies (harmonic, cm-1): 32, 52, 78, 89, 129, 168, 206, 243, 272, 303, 327, 374, 414, 436, 517, 592, 667, 668, 700, 787, 856, 878, 938, 948, 957, 968, 1008, 1021, 1045, 1076, 1131, 1133, 1196, 1229, 1247, 1267, 1326, 1345, 1358, 1411, 1444, 1450, 1457, 1462, 1476, 1486, 1695, 1759, 3021, 3046, 3047, 3067, 3074, 3104, 3140, 3140, 3150, 3155, 3160, 3235
Zero-point energy: 472.3 kJ/mol
Entropy at 298.15 K (vibrations below 60 cm^-1 counted as 60): 452.2 J/(mol K)
Rotational constants (GHz): 1.633, 0.792, 0.736